Computed conformers (isolated molecules, atoms numbered as in the SMILES, hydrogens last, machine-learned potential, ±0.004 eV)

**CO[C@H]1CC[C@H](C)CC1**

conformer: shape | energy above the lowest (eV)
1: C1-O2-C3-C4 74°; O2 on C3 equatorial; C7 on C6 equatorial | 0.000
2: C1-O2-C3-C4 -64°; O2 on C3 equatorial; C7 on C6 equatorial | 0.089
3: C1-O2-C3-C4 173° | 0.241
4: C1-O2-C3-C4 81° | 0.251

**CC(C)c1ccc(Br)cn1**

conformer: shape; energy above the lowest (eV)
1: C1-C2-C4-C5 118°; 0.000
2: C1-C2-C4-C5 -62°; 0.035

**CC(=O)OCC(=O)N=[N+]=[N-]**

conformer: shape | energy above the lowest (eV)
1: C1-C2-O4-C5 -174°; C2-O4-C5-C6 73°; O4-C5-C6-O7 5°; C5-C6-N8-N9 -179° | 0.000
2: C1-C2-O4-C5 177°; C2-O4-C5-C6 -70°; O4-C5-C6-O7 168°; C5-C6-N8-N9 180° | 0.032
3: C1-C2-O4-C5 180°; C2-O4-C5-C6 -180°; O4-C5-C6-O7 0°; C5-C6-N8-N9 -179° | 0.090

**C#C[C@@H]1C[C@H](NC(C)=O)CCC1=O**

1: C4-C5-N6-C7 158°; C5-N6-C7-C8 176° | 0.000
2: C4-C5-N6-C7 79°; C5-N6-C7-C8 -176° | 0.004
3: C4-C5-N6-C7 -62°; C5-N6-C7-C8 178° | 0.088
4: C4-C5-N6-C7 142°; C5-N6-C7-C8 176° | 0.097
5: C4-C5-N6-C7 85°; C5-N6-C7-C8 13° | 0.145